Electron affinities of radicals (calculated, gas phase, 298.15 K, ±1.9 kJ/mol)

radical            anion               electron affinity (kJ/mol)
C=C(C)C[CH]C(=O)O  C=C(C)C[CH-]C(=O)O  181.6
C=C(C)CCC([O])=O   C=C(C)CCC(=O)[O-]   335.0
C=C(C)C[CH]C=O     C=C(C)C[CH-]C=O     185.1